Computed enthalpies of isomers (gas phase, 298.15 K)

C13H18F3N5O2 (±4 kJ/mol)

| isomer | ΔH relative to the lowest isomer listed (kJ/mol) |
| --- | --- |
| O=C(N[C@@H]1C[C@H](F)CO1)[C@@]1(C(F)F)CC[C@@H]1CCn1cnnn1 | 154 |
| O=C(NC1CCCCC1)N[C@@H](CO)c1nncc(C(F)(F)F)n1 | 0 |

C17H24 (±1.1 kJ/mol)

| isomer | ΔH relative to the lowest isomer listed (kJ/mol) |
| --- | --- |
| C[C@@H](c1ccccc1)[C@H]1CCC[C@@H]2CCC[C@H]21 | 15 |
| C[C@@H](c1ccccc1)[C@@H]1CCC[C@H]2CCC[C@H]21 | 6 |
| C[C@@H](c1ccccc1)[C@@H]1CCC[C@@H]2CCC[C@@H]21 | 0 |
| C[C@@H](c1ccccc1)[C@@H]1CCC[C@@H]2CCC[C@H]21 | 0 |

C16H18N4O2 (±1.3 kJ/mol)

| isomer | ΔH relative to the lowest isomer listed (kJ/mol) |
| --- | --- |
| O=C(Nc1n[nH]cc1/C=C\c1ccccn1)[C@@H]1CCCOC1 | 14 |
| O=C(Nc1n[nH]cc1/C=C/c1ccccn1)[C@@H]1CCCOC1 | 0 |

C13H17FN4O (±1.2 kJ/mol)

| isomer | ΔH relative to the lowest isomer listed (kJ/mol) |
| --- | --- |
| F[C@@H]1C[C@@H](/N=N/c2ccncn2)C[C@H]2CCC[C@@H]2O1 | 7 |
| F[C@@H]1C[C@H](/N=N/c2ccncn2)C[C@@H]2CCC[C@H]2O1 | 2 |
| F[C@@H]1C[C@H](/N=N/c2ccncn2)C[C@H]2CCC[C@H]2O1 | 0 |